**Geometry, computed (isolated molecules, Å, at the energy minimum)**

CC(C)c1ccc(S(=O)(=O)N[C@@H]2CCCN2)cc1, C13H20N2O2S:

38
CC(C)c1ccc(S(=O)(=O)N[C@@H]2CCCN2)cc1 C13H20N2O2S
C -2.3830 2.7218 2.0028
H -4.3011 1.8401 2.5202
H -3.0246 1.5247 3.6953
H 1.5754 -0.7749 -0.1942
H -3.7674 3.1204 3.6164
H 4.1653 -1.9100 -3.2585
N 2.4176 -2.6323 -0.6244
H -1.9641 0.6502 -2.1715
H -0.5356 -1.5118 1.2313
H 3.7224 -0.1561 -0.9338
C -3.4342 2.2737 3.0168
C -1.3633 0.4352 1.6376
H -2.8334 3.4832 1.3618
H -1.2037 0.3551 2.7049
C -1.9606 1.5812 1.1073
H -0.4392 3.6940 1.9886
C 3.2109 -3.1517 -1.7395
H -1.4942 4.1938 3.3167
C -1.1832 -0.5213 -0.5563
H -2.6422 2.5224 -0.6942
C 3.1825 -0.7184 -1.6915
H 3.8417 -3.9706 -1.4021
C -1.1800 3.3464 2.7076
C -2.1665 1.6473 -0.2709
O -1.4435 -1.7734 -2.8015
H -0.6976 2.6221 3.3649
H 4.9945 -1.9186 -1.7083
C 1.9433 -1.3432 -1.0503
H 1.6495 -3.2411 -0.3734
S -0.6445 -1.8174 -1.6215
O -0.5353 -2.9988 -0.8241
N 0.8739 -1.4302 -2.0830
C -1.7829 0.6062 -1.1067
H 0.8592 -0.6711 -2.7507
H 2.5818 -3.5100 -2.5596
C 4.0156 -1.9242 -2.1817
H 2.9223 -0.0268 -2.4918
C -0.9758 -0.6159 0.8173

Rotational constants (GHz): 0.734, 0.198, 0.177

CC(C)c1ccc(S(=O)(=O)c2cnno2)c(Cl)n1, C10H10ClN3O3S:

28
CC(C)c1ccc(S(=O)(=O)c2cnno2)c(Cl)n1 C10H10ClN3O3S
C 2.2630 -1.8590 -0.6454
H 3.2001 -0.7467 0.9474
H -2.8985 4.2227 1.1057
C -2.8881 3.2974 1.6474
N 1.0854 0.2387 -0.4056
S -2.7816 1.3818 -0.4315
N -2.9063 2.0318 3.4059
N -2.9483 3.2215 3.0206
C 3.1650 -1.3318 -1.7587
C 0.9732 -1.0851 -0.5966
H 4.0827 -1.9167 -1.8030
H -2.4012 -1.3715 -0.7276
C 2.9659 -1.7833 0.7093
C -1.2961 0.4363 -0.4681
Cl 0.2336 2.6544 -0.0755
C -1.4153 -0.9373 -0.6471
H 2.6742 -1.3895 -2.7296
C -2.8117 2.0204 1.2081
C -0.2663 -1.7070 -0.7200
O -2.6827 2.5167 -1.2854
H 2.0094 -2.9003 -0.8554
H 3.4242 -0.2919 -1.5671
C -0.0067 0.9689 -0.3469
O -2.8198 1.1849 2.2412
H 3.8945 -2.3519 0.6828
H -0.3259 -2.7758 -0.8629
H 2.3394 -2.1854 1.5050
O -3.8621 0.4577 -0.5469

Rotational constants (GHz): 0.654, 0.221, 0.211

CC(C)c1ccc([N+](=O)[O-])c(OCC2(CN)CCCC2)c1, C16H24N2O3:

45
CC(C)c1ccc([N+](=O)[O-])c(OCC2(CN)CCCC2)c1 C16H24N2O3
C 0.5017 -0.8552 -0.4876
H -3.3347 0.2553 3.5225
H -0.8553 4.4043 1.3846
C -1.0750 3.3680 1.1765
H -3.9617 -0.5783 -0.1117
H -3.1473 -1.0116 2.3104
H 4.2653 -1.2348 -2.5103
H 0.2188 -1.4205 0.4012
H -4.6673 0.9859 -0.5177
C 3.6908 -0.3517 -2.2184
O 1.7465 2.9149 -0.7493
C 2.1925 -0.6228 -2.3564
H 0.7398 -2.9685 -2.1020
C -2.3178 2.8173 1.4562
H -4.5476 1.6652 1.8741
H 1.0560 -4.6161 -0.4711
O 1.5923 4.0710 1.0787
H -0.3081 -0.9162 -1.2229
C -1.5484 0.6875 0.6420
H -4.7570 -0.5820 2.8877
C 1.7905 -1.3989 -1.0775
C 2.9844 -1.2037 -0.1037
H 2.6564 -0.9691 0.9085
C 1.5796 -2.8751 -1.4095
H 1.6611 0.3286 -2.3855
C -2.5639 1.4734 1.1904
H -5.5463 -0.1431 0.5214
C 3.8486 -0.1030 -0.7212
H 2.0588 -3.6912 0.4038
C -3.9056 0.8580 1.5139
H -3.0954 3.4343 1.8846
O 0.7292 0.5128 -0.1517
H 3.4401 0.8767 -0.4717
H 4.0250 0.4822 -2.8332
H -1.7289 -0.3611 0.4602
H 3.5680 -2.1278 -0.0555
C -4.5590 0.2476 0.2757
C -3.7778 -0.1802 2.6280
C -0.2981 1.2233 0.3379
N 1.2597 -3.6592 -0.2165
H 1.9385 -1.1793 -3.2601
H 2.4734 -3.2283 -1.9393
C -0.0886 2.5845 0.6065
N 1.1840 3.2278 0.2894
H 4.8828 -0.1411 -0.3817

Rotational constants (GHz): 0.395, 0.214, 0.152

CC(C)c1ccc2c(CCc3csc([N+](=O)[O-])c3)cccc2c1, C19H19NO2S:

42
CC(C)c1ccc2c(CCc3csc([N+](=O)[O-])c3)cccc2c1 C19H19NO2S
C 0.4987 -2.7123 -0.7338
C -1.6993 4.2801 -0.5510
H -2.5074 -1.5739 -1.8333
H 2.9574 -2.5496 -0.0114
C 2.0660 -3.0690 3.1169
C -0.8213 -0.3252 -1.3280
C -1.4826 -1.5677 -1.4863
C 1.1759 -1.5290 -0.5513
C -1.5733 3.4011 -1.7944
C -0.3324 -2.8145 3.2310
H 3.5513 -1.1723 1.9391
C 0.5206 -0.3007 -0.8646
S 0.7984 -3.9107 3.8980
C 0.4871 2.1249 -1.0298
H 3.0826 -3.4060 3.2439
N -1.7313 -2.9684 3.5162
H 1.0017 3.0706 -0.9197
H 2.2021 -0.0897 1.6319
H 0.1232 4.4604 -2.6375
C -0.8851 4.1616 -2.9267
H -2.5044 0.8541 -1.9722
O -2.5026 -2.1582 3.0243
H -1.4425 5.0656 -3.1722
H -0.8099 3.5480 -3.8235
H 0.9926 -3.6446 -0.4907
C 1.6388 -1.9964 2.3751
C 2.5486 -1.5411 0.0626
C -0.8311 -2.7385 -1.2041
O -2.0514 -3.9082 4.2367
H -2.5801 3.1363 -2.1261
H 3.2264 -0.8808 -0.4813
C 1.1516 0.9642 -0.7309
C -1.4787 0.8955 -1.6241
C 2.5346 -1.1251 1.5474
C 0.2258 -1.8500 2.4448
H -2.2087 3.7515 0.2535
C -0.8565 2.1101 -1.4816
H 2.1782 1.0175 -0.3966
H -1.3346 -3.6868 -1.3277
H -0.7157 4.5800 -0.1871
H -2.2606 5.1862 -0.7793
H -0.3521 -1.0889 1.9438

Rotational constants (GHz): 0.428, 0.131, 0.122

CC(C)c1ccc2c(c1)O[C@@H]2CO, C11H14O2:

27
CC(C)c1ccc2c(c1)O[C@@H]2CO C11H14O2
C -1.7381 -1.3565 2.4183
H -3.7394 -2.2839 0.7729
O 2.2104 -0.4295 -1.3406
C 2.2709 1.0215 -1.6993
C 0.9845 -0.1733 -0.7475
C -1.0834 -0.1135 0.3347
H -1.0192 -2.1604 2.2552
H 2.3063 1.1161 -2.7826
H -1.2568 -0.5936 3.0287
H 4.6599 0.1755 -1.3767
H -2.1917 -2.6686 0.0237
C -2.2151 -0.7785 1.0872
C -1.1537 1.2547 0.0527
O 4.6689 1.1204 -1.5487
H 0.0976 -1.9427 0.1350
H -2.5779 -1.7687 2.9779
H -2.0262 1.7994 0.3884
C 3.4643 1.6464 -1.0324
H -3.2396 -1.4531 -0.7066
H 3.4737 2.7177 -1.2307
C -2.8882 -1.8581 0.2415
H -2.9558 -0.0044 1.3001
C 0.0251 -0.8850 -0.0727
C 0.9226 1.1770 -1.0337
H -0.2379 3.0029 -0.8475
C -0.1475 1.9455 -0.6446
H 3.3867 1.4926 0.0473

Rotational constants (GHz): 2.090, 0.389, 0.365